Conformers, computed (isolated molecules, atoms numbered as in the SMILES, hydrogens last, ±0.4 kJ/mol)

**C=Cc1c(N(CF)c2cnnc(C)c2)ccnc1Br**

conformer	shape	relative energy (kJ/mol)
1	C1-C2-C3-C4 46°; C3-C4-N5-C6 67°; C4-N5-C6-F7 86°; C4-N5-C8-C9 32°	0.00
2	C1-C2-C3-C4 45°; C3-C4-N5-C6 70°; C4-N5-C6-F7 88°; C4-N5-C8-C9 -157°	1.00
3	C1-C2-C3-C4 51°; C3-C4-N5-C6 -121°; C4-N5-C6-F7 91°; C4-N5-C8-C9 -156°	2.03
4	C1-C2-C3-C4 -135°; C3-C4-N5-C6 71°; C4-N5-C6-F7 82°; C4-N5-C8-C9 35°	3.72

**C=C[C@@H](CC(C)=O)OC(=O)CCF**

conformer	shape	relative energy (kJ/mol)
1	C1-C2-C3-C4 127°; C2-C3-C4-C5 -175°; C3-C4-C5-C6 -164°; C2-C3-O8-C9 88°; C3-O8-C9-O10 -2°	0.00
2	C1-C2-C3-C4 106°; C2-C3-C4-C5 -75°; C3-C4-C5-C6 164°; C2-C3-O8-C9 160°; C3-O8-C9-O10 1°	0.74
3	C1-C2-C3-C4 -118°; C2-C3-C4-C5 -69°; C3-C4-C5-C6 178°; C2-C3-O8-C9 158°; C3-O8-C9-O10 1°	1.24
4	C1-C2-C3-C4 117°; C2-C3-C4-C5 176°; C3-C4-C5-C6 86°; C2-C3-O8-C9 148°; C3-O8-C9-O10 -4°	1.72
5	C1-C2-C3-C4 128°; C2-C3-C4-C5 -176°; C3-C4-C5-C6 -169°; C2-C3-O8-C9 92°; C3-O8-C9-O10 -6°	1.91